Bonds broken and formed (computed, gas phase, 298.15 K, bond dissociation enthalpies in kJ/mol, ±2 kJ/mol)

CSc1cc(Cl)on1 + water (O) → CSc1cc(O)on1 + hydrogen chloride (Cl): ΔH -16 kJ/mol
  broken: C-Cl in CSc1cc(Cl)on1 415, O-H in water (O) 496
  formed: C-O in CSc1cc(O)on1 496, Cl-H in hydrogen chloride (Cl) 431